**Computed conformers (gas phase, atoms numbered as in the SMILES, hydrogens last, from a machine-learned potential, ±0.1 kcal/mol)**

CC(CO)CO

{"conformer": "1", "shape": "C1-C2-C3-O4 -179°; C2-C3-O4-H13 -176°; C1-C2-C5-O6 166°; C2-C5-O6-H16 48°; hydrogen bond O6-H···O4 1.98 Å", "delta_e_kcal_per_mol": 0.00}
{"conformer": "2", "shape": "C1-C2-C3-O4 -171°; C2-C3-O4-H13 -51°; C1-C2-C5-O6 179°; C2-C5-O6-H16 -69°; hydrogen bond O4-H···O6 2.02 Å", "delta_e_kcal_per_mol": 0.02}
{"conformer": "3", "shape": "C1-C2-C3-O4 57°; C2-C3-O4-H13 51°; C1-C2-C5-O6 -65°; C2-C5-O6-H16 72°; hydrogen bond O4-H···O6 2.04 Å", "delta_e_kcal_per_mol": 0.43}
{"conformer": "4", "shape": "C1-C2-C3-O4 65°; C2-C3-O4-H13 -180°; C1-C2-C5-O6 -53°; C2-C5-O6-H16 -49°; hydrogen bond O6-H···O4 2.01 Å", "delta_e_kcal_per_mol": 0.49}
{"conformer": "5", "shape": "C1-C2-C3-O4 169°; C2-C3-O4-H13 173°; C1-C2-C5-O6 -71°; C2-C5-O6-H16 -78°", "delta_e_kcal_per_mol": 1.15}

CO[C@H]1C=C[C@@H](N(C)C)C=C1

{"conformer": "1", "shape": "C1-O2-C3-C4 -65°; C5-C6-N7-C8 -69°", "delta_e_kcal_per_mol": 0.00}
{"conformer": "2", "shape": "C1-O2-C3-C4 160°; C5-C6-N7-C8 55°", "delta_e_kcal_per_mol": 1.29}
{"conformer": "3", "shape": "C1-O2-C3-C4 -64°; C5-C6-N7-C8 -178°", "delta_e_kcal_per_mol": 3.47}
{"conformer": "4", "shape": "C1-O2-C3-C4 74°; C5-C6-N7-C8 -58°", "delta_e_kcal_per_mol": 5.39}

CO[C@H]1C=C[C@H](N(C)C)C=C1

{"conformer": "1", "shape": "C1-O2-C3-C4 -63°; C5-C6-N7-C8 -71°", "delta_e_kcal_per_mol": 0.00}
{"conformer": "2", "shape": "C1-O2-C3-C4 160°; C5-C6-N7-C8 68°", "delta_e_kcal_per_mol": 1.16}
{"conformer": "3", "shape": "C1-O2-C3-C4 -63°; C5-C6-N7-C8 57°", "delta_e_kcal_per_mol": 3.03}
{"conformer": "4", "shape": "C1-O2-C3-C4 78°; C5-C6-N7-C8 179°", "delta_e_kcal_per_mol": 3.80}